# Effects of one substituent (calculated, isolated molecules, 298.15 K, ±0.5 kcal/mol)

## Bond dissociation enthalpy

| substituent | molecule | product | bond dissociation enthalpy (kcal/mol) |
| --- | --- | --- | --- |
| H | CSSCS(C)(=O)=O | C[S] + CS(=O)(=O)C[S] | 66.2 |
| dimethylphosphino | CP(C)CSSCS(C)(=O)=O | CP(C)C[S] + CS(=O)(=O)C[S] | 67.3 |
| ethyl | CCCSSCS(C)(=O)=O | CCC[S] + CS(=O)(=O)C[S] | 67.7 |
| hydroxymethyl | CS(=O)(=O)CSSCCO | CS(=O)(=O)C[S] + OCC[S] | 68.0 |
| dihydroxyboryl | CS(=O)(=O)CSSCB(O)O | CS(=O)(=O)C[S] + OB(O)C[S] | 68.2 |
| carboxy | CS(=O)(=O)CSSCC(=O)O | CS(=O)(=O)C[S] + O=C(O)C[S] | 68.3 |
| propynyl | CC#CCSSCS(C)(=O)=O | CC#CC[S] + CS(=O)(=O)C[S] | 68.9 |

## Hydrolysis of the C(=O)-O bond with O

| substituent | molecule | product | reaction enthalpy (kcal/mol) |
| --- | --- | --- | --- |
| carbamoyl | C=CCCC(=O)OC(C=C)C(N)=O | C=CC(O)C(N)=O + C=CCCC(=O)O | 0.8 |
| 2-oxopropyl | C=CCCC(=O)OC(C=C)CC(C)=O | C=CC(O)CC(C)=O + C=CCCC(=O)O | 0.9 |
| chloromethyl | C=CCCC(=O)OC(C=C)CCl | C=CC(O)CCl + C=CCCC(=O)O | 1.6 |
| 2-furyl | C=CCCC(=O)OC(C=C)c1ccco1 | C=CC(O)c1ccco1 + C=CCCC(=O)O | 3.0 |
| ethyl | C=CCCC(=O)OC(C=C)CC | C=CC(O)CC + C=CCCC(=O)O | 3.2 |
| cyanomethyl | C=CCCC(=O)OC(C=C)CC#N | C=CC(O)CC#N + C=CCCC(=O)O | 3.3 |
| H | C=CCCC(=O)OCC=C | C=CCCC(=O)O + C=CCO | 3.7 |
| 4-aminophenyl | C=CCCC(=O)OC(C=C)c1ccc(N)cc1 | C=CC(O)c1ccc(N)cc1 + C=CCCC(=O)O | 4.7 |

## Proton affinity

| substituent | molecule | product | proton affinity (kcal/mol) |
| --- | --- | --- | --- |
| hydroxy | malonic acid, O=C(O)CC(=O)O | O=C(O)CC(O)=[OH+] | 199.2 |
| ethynyl | C#CC(=O)CC(=O)O | C#CC(=[OH+])CC(=O)O | 200.7 |
| methoxymethyl | COCC(=O)CC(=O)O | COCC(=[OH+])CC(=O)O | 204.5 |
| 2-hydroxyethyl | O=C(O)CC(=O)CCO | O=C(O)CC(=[OH+])CCO | 207.0 |
| methylthio | CSC(=O)CC(=O)O | CSC(=[OH+])CC(=O)O | 207.0 |
| trimethylsilyl | C[Si](C)(C)C(=O)CC(=O)O | C[Si](C)(C)C(=[OH+])CC(=O)O | 210.0 |
| cyclopropyl | O=C(O)CC(=O)C1CC1 | O=C(O)CC(=[OH+])C1CC1 | 210.4 |
| amino | NC(=O)CC(=O)O | NC(=[OH+])CC(=O)O | 210.8 |